**Geometry and vibrations (computed, isolated molecules, Å, at the energy minimum)**

Cc1ccc(C(=O)/C=C/[C@@H](O)CCl)cc1, C12H13ClO2

28
Cc1ccc(C(=O)/C=C/[C@@H](O)CCl)cc1 C12H13ClO2
C 2.9505 1.8017 -3.8779
C 2.0774 1.5509 -2.6829
C 1.5572 0.2856 -2.4259
C 0.7657 0.0501 -1.3069
C 0.4862 1.0821 -0.4119
C -0.3287 0.8903 0.8210
O -0.3648 1.7568 1.6782
C -1.0969 -0.3742 0.9826
C -1.7137 -0.6320 2.1368
C -2.5069 -1.8672 2.4066
O -2.5406 -2.6687 1.2494
C -1.8757 -2.6108 3.5741
Cl -2.8313 -4.0720 3.9588
C 1.0116 2.3532 -0.6628
C 1.7887 2.5828 -1.7843
H 4.0015 1.8181 -3.5870
H 2.7219 2.7631 -4.3347
H 2.8240 1.0245 -4.6285
H 1.7700 -0.5262 -3.1089
H 0.3845 -0.9459 -1.1374
H -1.1725 -1.0759 0.1671
H -1.6385 0.0905 2.9419
H -3.5224 -1.5738 2.7002
H -2.9943 -3.4847 1.4801
H -0.8738 -2.9414 3.3159
H -1.8537 -1.9968 4.4695
H 0.7944 3.1461 0.0382
H 2.1804 3.5742 -1.9715

Harmonic vibrations (cm^-1): 11, 17, 27, 59, 72, 97, 115, 149, 200, 220, 254, 277, 312, 353, 380, 387, 411, 471, 474, 498, 594, 633, 646, 683, 731, 772, 803, 830, 854, 862, 882, 887, 966, 973, 1002, 1006, 1012, 1037, 1044, 1063, 1064, 1132, 1159, 1202, 1206, 1230, 1244, 1257, 1281, 1318, 1325, 1334, 1359, 1381, 1418, 1430, 1439, 1476, 1495, 1500, 1551, 1617, 1659, 1684, 1727, 2996, 3041, 3094, 3108, 3132, 3164, 3169, 3176, 3178, 3206, 3210, 3233, 3807
Zero-point energy: 586.6 kJ/mol
Entropy at 298.15 K (vibrations below 60 cm^-1 counted as 60): 527.7 J/(mol K)
Rotational constants (GHz): 1.589, 0.167, 0.155

Cc1ccc(C(=O)/C=C\[C@@H](O)CCl)cc1, C12H13ClO2

28
Cc1ccc(C(=O)/C=C\[C@@H](O)CCl)cc1 C12H13ClO2
C 3.2692 1.9444 3.4357
C 2.2157 1.4975 2.4643
C 0.8788 1.3970 2.8613
C -0.0937 0.9537 1.9817
C 0.2450 0.6104 0.6700
C -0.8280 0.1260 -0.2364
O -1.9220 -0.1901 0.2186
C -0.5506 0.0533 -1.6889
C -1.1897 -0.7765 -2.5250
C -2.2691 -1.7539 -2.1289
O -3.4927 -1.0907 -1.8743
C -2.5745 -2.7317 -3.2431
Cl -1.1272 -3.6934 -3.6423
C 1.5758 0.7115 0.2653
C 2.5482 1.1471 1.1576
H 2.8931 2.7311 4.0873
H 4.1503 2.3166 2.9176
H 3.5801 1.1130 4.0694
H 0.6038 1.6704 3.8717
H -1.1261 0.8681 2.2890
H 0.2066 0.7157 -2.0840
H -0.9235 -0.7433 -3.5755
H -1.9448 -2.3121 -1.2457
H -3.3317 -0.5913 -1.0616
H -2.8807 -2.2056 -4.1433
H -3.3553 -3.4181 -2.9356
H 1.8652 0.4344 -0.7383
H 3.5780 1.2166 0.8333

Harmonic vibrations (cm^-1): 20, 24, 38, 66, 101, 106, 130, 170, 187, 259, 267, 329, 350, 356, 388, 412, 447, 452, 500, 546, 620, 640, 647, 696, 732, 783, 798, 808, 828, 857, 866, 892, 977, 1001, 1002, 1009, 1030, 1040, 1047, 1064, 1087, 1104, 1133, 1170, 1201, 1239, 1246, 1274, 1277, 1318, 1332, 1339, 1363, 1418, 1424, 1440, 1463, 1496, 1496, 1500, 1551, 1616, 1654, 1663, 1702, 3031, 3042, 3099, 3110, 3133, 3158, 3172, 3178, 3179, 3192, 3205, 3209, 3707
Zero-point energy: 588.6 kJ/mol
Entropy at 298.15 K (vibrations below 60 cm^-1 counted as 60): 515.9 J/(mol K)
Rotational constants (GHz): 1.335, 0.200, 0.183

CO[C@@H]1C[C@@H]2[C@@H](NC(=O)[C@@H]3CCNN3)C[C@@H](O)N[C@@H]2C[C@]1(C)CO, C16H30N4O4

54
CO[C@@H]1C[C@@H]2[C@@H](NC(=O)[C@@H]3CCNN3)C[C@@H](O)N[C@@H]2C[C@]1(C)CO C16H30N4O4
C 0.2230 -0.5585 3.2356
O 1.2003 -0.7810 2.2294
C 1.8378 0.4183 1.7850
C 0.9638 1.1985 0.8006
C 0.8239 0.5549 -0.5847
C -0.2100 -0.5984 -0.5939
N -1.5306 -0.0620 -0.8945
C -2.4500 0.2303 0.0452
O -2.3011 0.0312 1.2449
C -3.7201 0.8603 -0.4954
C -4.9774 0.5381 0.3120
C -6.0854 0.5876 -0.7577
N -5.4106 0.7639 -2.0670
N -4.0227 0.4633 -1.8784
C 0.1497 -1.6880 -1.6105
C 0.8294 -1.0925 -2.8225
O -0.1083 -0.1262 -3.3523
N 2.0962 -0.5568 -2.4341
C 2.1927 0.1505 -1.1470
C 2.9981 -0.6766 -0.1482
C 3.2005 0.0357 1.1901
C 4.0499 1.2995 1.0302
C 3.9755 -0.8710 2.1589
O 3.5111 -2.1997 2.2433
H 0.6670 -0.0258 4.0813
H -0.6335 -0.0088 2.8486
H -0.1142 -1.5373 3.5661
H 2.0157 1.0473 2.6688
H 1.3979 2.1947 0.6890
H -0.0278 1.3421 1.2334
H 0.4224 1.3108 -1.2621
H -0.2787 -1.0406 0.3961
H -1.7085 0.2206 -1.8476
H -3.5577 1.9430 -0.5070
H -5.1358 1.2442 1.1226
H -4.8877 -0.4532 0.7519
H -6.6495 -0.3432 -0.7745
H -6.7901 1.4026 -0.6005
H -5.4386 1.7414 -2.3261
H -3.9473 -0.5470 -1.9493
H -0.7520 -2.2179 -1.9117
H 0.8308 -2.4070 -1.1586
H 1.0000 -1.8465 -3.5928
H 0.2131 0.1736 -4.2046
H 2.5412 -0.0519 -3.1837
H 2.7398 1.0778 -1.3341
H 2.4986 -1.6293 0.0263
H 3.9699 -0.9144 -0.5874
H 3.5543 2.0767 0.4529
H 4.2940 1.7202 2.0076
H 4.9859 1.0554 0.5265
H 5.0115 -0.9322 1.8214
H 3.9786 -0.3934 3.1483
H 2.5648 -2.1235 2.4103

Harmonic vibrations (cm^-1): 22, 27, 34, 41, 61, 68, 91, 106, 132, 139, 152, 169, 175, 186, 208, 210, 226, 234, 243, 266, 281, 300, 315, 339, 348, 376, 382, 399, 408, 447, 454, 471, 490, 496, 506, 561, 571, 601, 614, 654, 657, 685, 717, 731, 780, 791, 824, 828, 836, 854, 871, 896, 904, 916, 919, 930, 950, 952, 968, 975, 980, 992, 1012, 1019, 1034, 1053, 1064, 1083, 1089, 1104, 1107, 1110, 1121, 1124, 1143, 1160, 1163, 1189, 1191, 1195, 1210, 1215, 1222, 1236, 1243, 1250, 1255, 1267, 1285, 1287, 1294, 1312, 1318, 1325, 1332, 1344, 1352, 1362, 1370, 1376, 1381, 1385, 1390, 1392, 1405, 1406, 1413, 1420, 1438, 1443, 1458, 1480, 1483, 1487, 1492, 1501, 1504, 1507, 1512, 1515, 1518, 1522, 1525, 1527, 1562, 1720, 2967, 2972, 3011, 3019, 3028, 3033, 3040, 3042, 3050, 3056, 3061, 3069, 3076, 3082, 3086, 3100, 3104, 3104, 3107, 3126, 3127, 3133, 3137, 3143, 3469, 3520, 3574, 3581, 3758, 3844
Zero-point energy: 1258.4 kJ/mol
Entropy at 298.15 K (vibrations below 60 cm^-1 counted as 60): 677.0 J/(mol K)
Rotational constants (GHz): 0.428, 0.141, 0.118

CO[C@@H]1C[C@@H]2[C@H](C[C@]1(C)CO)N[C@H](O)C[C@H]2NC(=O)[C@H]1CCNN1, C16H30N4O4

54
CO[C@@H]1C[C@@H]2[C@H](C[C@]1(C)CO)N[C@H](O)C[C@H]2NC(=O)[C@H]1CCNN1 C16H30N4O4
C 0.1913 2.6059 -2.1769
O -0.3104 1.3715 -2.6567
C -1.5133 0.9521 -2.0069
C -1.2610 0.6715 -0.5329
C -0.2567 -0.4626 -0.3309
C -0.7614 -1.7444 -1.0121
C -1.1515 -1.4972 -2.4667
C -2.0481 -0.2847 -2.7434
C -3.5027 -0.5201 -2.3257
C -2.1025 -0.0277 -4.2601
O -0.8564 -0.0004 -4.9195
N -1.8270 -2.3695 -0.2166
C -1.3070 -2.8863 1.0512
O -2.2934 -2.7288 2.0498
C -0.0414 -2.1827 1.5352
C -0.0024 -0.7015 1.1813
N 1.2856 -0.1907 1.6232
C 1.5853 1.1144 1.7239
O 0.8094 2.0288 1.4739
C 3.0017 1.4147 2.2015
C 2.9697 2.2788 3.4817
C 3.9378 1.5409 4.4056
N 3.9028 0.1404 3.9737
N 3.7543 0.1890 2.5466
H 0.9757 2.9142 -2.8628
H -0.5964 3.3650 -2.1682
H 0.6041 2.5152 -1.1708
H -2.2492 1.7632 -2.1064
H -0.9047 1.5611 -0.0179
H -2.2113 0.4182 -0.0555
H 0.6893 -0.1728 -0.7953
H 0.0506 -2.4764 -1.0403
H -0.2297 -1.3552 -3.0315
H -1.6303 -2.3973 -2.8588
H -4.1391 0.2783 -2.7134
H -3.6439 -0.5494 -1.2480
H -3.8591 -1.4669 -2.7302
H -2.6517 0.9090 -4.4243
H -2.6757 -0.8304 -4.7270
H -0.3212 0.6299 -4.4247
H -2.5100 -1.6633 0.0330
H -1.0849 -3.9497 0.9200
H -3.0624 -3.2352 1.7759
H 0.8245 -2.6719 1.0819
H 0.0341 -2.3196 2.6136
H -0.7722 -0.1736 1.7490
H 2.0544 -0.8212 1.8030
H 3.4985 1.9341 1.3815
H 3.2622 3.3072 3.2880
H 1.9627 2.2931 3.8954
H 4.9572 1.9063 4.2749
H 3.6785 1.6154 5.4594
H 3.0550 -0.2907 4.3252
H 4.6923 0.2521 2.1752

Harmonic vibrations (cm^-1): 11, 20, 35, 41, 53, 65, 79, 94, 119, 137, 153, 170, 193, 207, 211, 217, 223, 239, 248, 267, 290, 320, 346, 348, 360, 388, 403, 414, 440, 448, 469, 486, 488, 514, 542, 563, 579, 613, 632, 644, 661, 700, 720, 745, 765, 783, 813, 845, 866, 872, 876, 891, 898, 915, 918, 930, 934, 960, 981, 990, 992, 1005, 1020, 1029, 1038, 1045, 1067, 1082, 1094, 1109, 1111, 1122, 1128, 1129, 1142, 1157, 1165, 1176, 1186, 1203, 1210, 1222, 1226, 1232, 1242, 1248, 1267, 1268, 1285, 1287, 1294, 1318, 1322, 1327, 1330, 1337, 1348, 1355, 1361, 1365, 1375, 1384, 1390, 1395, 1407, 1409, 1414, 1425, 1433, 1446, 1459, 1479, 1483, 1485, 1489, 1495, 1501, 1502, 1507, 1514, 1515, 1521, 1526, 1535, 1562, 1726, 2964, 2976, 3007, 3007, 3023, 3033, 3038, 3040, 3046, 3047, 3052, 3055, 3071, 3073, 3077, 3080, 3097, 3102, 3106, 3120, 3120, 3133, 3135, 3136, 3487, 3509, 3535, 3555, 3765, 3825
Zero-point energy: 1259.5 kJ/mol
Entropy at 298.15 K (vibrations below 60 cm^-1 counted as 60): 674.7 J/(mol K)
Rotational constants (GHz): 0.378, 0.140, 0.113